**Calculated bond lengths and angles (isolated molecules, atoms numbered as in the SMILES, hydrogens last)**

CS(=O)(=O)NC(=O)Nc1ccc(Cl)cc1:

bond: length (Å)
C1-S2: 1.761
S2=O3: 1.430
S2=O4: 1.421
S2-N5: 1.643
N5-C6: 1.419
C6=O7: 1.210
C6-N8: 1.355
N8-C9: 1.407
C9:C10: 1.394
C10:C11: 1.391
C11:C12: 1.386
C12-Cl13: 1.731
C12:C14: 1.389
C14:C15: 1.386
C15:C9: 1.396

angle: value (degrees)
C1-S2-O3: 107.3
C1-S2-O4: 108.8
C1-S2-N5: 105.0
O3-S2-O4: 121.5
O3-S2-N5: 107.4
O4-S2-N5: 105.6
S2-N5-C6: 128.9
N5-C6-O7: 118.8
N5-C6-N8: 114.0
O7-C6-N8: 127.2
C6-N8-C9: 126.9
N8-C9-C10: 123.8
N8-C9-C15: 116.5
C10-C9-C15: 119.8

O=S(=O)(N[C@]12CCC[C@@]13CCCC[C@@H]3CC2)c1ccnnc1:

bond: length (Å)
O1=S2: 1.427
S2=O3: 1.428
S2-N4: 1.614
N4-C5: 1.500
C5-C6: 1.518
C6-C7: 1.562
C7-C8: 1.569
C8-C9: 1.546
C9-C10: 1.542
C10-C11: 1.569
C11-C12: 1.551
C12-C13: 1.556
C13-C14: 1.510
C14-C15: 1.537
C15-C16: 1.555
S2-C17: 1.770
C17:C18: 1.373
C18:C19: 1.396
C19:N20: 1.328
N20:N21: 1.337
N21:C22: 1.327
C9-C5: 1.547
C22:C17: 1.397
C16-C5: 1.527
C14-C9: 1.555

angle: value (degrees)
O1-S2-O3: 122.2
O1-S2-N4: 110.4
O1-S2-C17: 106.1
O3-S2-N4: 106.4
O3-S2-C17: 106.2
N4-S2-C17: 104.2
S2-N4-C5: 124.7
N4-C5-C6: 105.0
N4-C5-C9: 106.6
N4-C5-C16: 105.9
C6-C5-C9: 100.8
C6-C5-C16: 132.2
C9-C5-C16: 104.1
C5-C6-C7: 100.6